Relaxed molecules: calculated positions (Å); atoms in no particular order

H1: at (1.989, 1.240, 2.201)
H2: at (-0.686, -1.002, -2.647)
N3: at (1.469, 1.149, 1.342)
C4: at (0.744, 0.284, -1.527)
C5: at (0.125, -0.718, -0.590)
H6: at (-1.457, 0.364, -1.716)
C7: at (-0.419, -0.288, 0.720)
H8: at (2.026, 0.643, 0.671)
H9: at (1.581, -0.037, -2.129)
H10: at (-0.278, 0.856, 2.474)
H11: at (-2.320, -0.851, 0.321)
C12: at (0.208, 0.550, 1.555)
H13: at (0.779, 1.311, -1.197)
C14: at (-0.606, -0.290, -1.840)
H15: at (-2.039, -0.561, 1.918)
H16: at (0.525, -1.724, -0.619)
N17: at (-1.639, -0.925, 1.064)

Bonds of each atom but hydrogen, with their lengths:
N3: H1 1.008, H8 1.008, C12 1.412
C4: C5 1.505, H9 1.080, H13 1.079, C14 1.500
C5: C4 1.505, C7 1.482, C14 1.510, H16 1.083
C7: C5 1.482, C12 1.339, N17 1.419
C12: N3 1.412, C7 1.339, H10 1.084
C14: H2 1.079, C4 1.500, C5 1.510, H6 1.080
N17: C7 1.419, H11 1.011, H15 1.011

Double bond: C7=C12

C12=C7 E: N3 and N17 on opposite sides

SMILES: N/C=C(/N)C1CC1

Atoms in the order of the SMILES: N3, C12, C7, N17, C5, C4, C14

C1: at (-1.006, 1.128, -0.883)
H2: at (-1.695, 2.893, 0.143)
C3: at (1.730, 1.065, -2.081)
C4: at (-2.260, 1.195, 1.288)
C5: at (-2.033, 1.866, -0.031)
H6: at (0.937, 1.097, -2.824)
H7: at (1.926, 2.088, -1.749)
H8: at (1.093, -0.810, -1.273)
H9: at (-2.978, 1.951, -0.570)
C10: at (-1.279, -2.130, -0.202)
H11: at (3.460, -0.383, -0.628)
H12: at (0.589, 1.666, 0.400)
C13: at (-1.432, 0.279, 1.792)
C14: at (2.632, -0.004, -0.029)
H15: at (-0.979, -1.855, -1.215)
H16: at (1.201, -2.230, 2.219)
C17: at (0.477, -2.549, 1.480)
H18: at (-1.466, 0.240, -1.318)
H19: at (2.472, -0.702, 0.790)
C20: at (-0.270, -1.666, 0.811)
C21: at (1.385, 0.174, -0.890)
H22: at (-3.138, 1.483, 1.856)
H23: at (2.631, 0.701, -2.574)
H24: at (-1.660, -0.183, 2.746)
H25: at (-1.385, -3.212, -0.164)
C26: at (-0.162, -0.183, 1.124)
H27: at (-2.251, -1.674, -0.017)
C28: at (0.221, 0.738, -0.059)
H29: at (0.631, -0.097, 1.872)
H30: at (-0.713, 1.770, -1.712)
H31: at (2.939, 0.955, 0.393)
H32: at (0.381, -3.613, 1.307)

Bonds of each atom but hydrogen, with their lengths:
C1: C5 1.525, H18 1.091, C28 1.529, H30 1.089
C3: H6 1.087, H7 1.093, C21 1.527, H23 1.090
C4: C5 1.497, C13 1.334, H22 1.085
C5: C1 1.525, H2 1.095, C4 1.497, H9 1.091
C10: H15 1.092, C20 1.503, H25 1.088, H27 1.089
C13: C4 1.334, H24 1.084, C26 1.508
C14: H11 1.090, H19 1.088, C21 1.526, H31 1.092
C17: H16 1.083, C20 1.336, H32 1.082
C20: C10 1.503, C17 1.336, C26 1.520
C21: C3 1.527, H8 1.096, C14 1.526, C28 1.537
C26: C13 1.508, C20 1.520, C28 1.547, H29 1.094
C28: C1 1.529, H12 1.099, C21 1.537, C26 1.547

Double bonds: C4=C13, C17=C20

SMILES: C=C(C)[C@@H]1C=CCC[C@@H]1C(C)C

Atoms in the order of the SMILES: C17, C20, C10, C26, C13, C4, C5, C1, C28, C21, C3, C14

O1: at (-0.828, -1.354, -0.431)
H2: at (0.137, 0.905, -1.076)
H3: at (0.772, -1.880, -1.603)
H4: at (-0.002, -0.974, 2.749)
H5: at (0.552, -2.297, 0.789)
F6: at (2.491, 1.208, -0.386)
H7: at (-0.854, -2.349, -2.196)
H8: at (0.053, 1.468, -2.783)
O9: at (-0.385, -0.455, -2.534)
H10: at (0.913, -0.599, 0.419)
O11: at (1.729, 0.353, -2.296)
H12: at (-1.980, 0.621, 3.756)
H13: at (-3.122, 0.469, 2.432)
C14: at (0.319, 0.652, -2.120)
C15: at (-0.641, -0.876, 1.868)
C16: at (-0.275, -1.581, -1.692)
H17: at (-2.340, 2.038, 2.731)
O18: at (-0.580, 1.365, 1.049)
F19: at (3.807, 0.888, -2.059)
F20: at (2.351, 2.480, -2.108)
C21: at (-1.095, 0.570, 1.804)
C22: at (-2.201, 0.962, 2.744)
H23: at (-1.504, -1.524, 2.030)
C24: at (0.113, -1.308, 0.636)
C25: at (2.570, 1.217, -1.724)

Bonds of each atom but hydrogen, with their lengths:
O1: C16 1.396, C24 1.423
F6: C25 1.340
O9: C14 1.376, C16 1.410
O11: C14 1.452, C25 1.335
C14: H2 1.090, H8 1.085, O9 1.376, O11 1.452
C15: H4 1.093, C21 1.517, H23 1.091, C24 1.508
C16: O1 1.396, H3 1.092, H7 1.086, O9 1.410
O18: C21 1.211
F19: C25 1.323
F20: C25 1.338
C21: C15 1.517, O18 1.211, C22 1.503
C22: H12 1.091, H13 1.090, H17 1.085, C21 1.503
C24: O1 1.423, H5 1.093, H10 1.091, C15 1.508
C25: F6 1.340, O11 1.335, F19 1.323, F20 1.338

Double bond: O18=C21

SMILES: CC(=O)CCOCOCOC(F)(F)F

Atoms in the order of the SMILES: C22, C21, O18, C15, C24, O1, C16, O9, C14, O11, C25, F19, F6, F20

F1: at (0.535, -1.269, -1.399)
H2: at (0.994, 0.568, -2.064)
H3: at (0.109, 1.735, -0.134)
H4: at (0.402, -0.855, 1.979)
N5: at (-0.896, 0.124, 0.690)
C6: at (0.229, 0.654, -0.056)
H7: at (-1.433, -1.055, 2.250)
C8: at (0.234, 0.085, -1.452)
H9: at (-0.745, 0.190, -1.915)
H10: at (1.191, 0.440, 0.425)
C11: at (-0.622, -0.622, 1.676)

Bonds of each atom but hydrogen, with their lengths:
F1: C8 1.388
N5: C6 1.450, C11 1.266
C6: H3 1.090, N5 1.450, C8 1.508, H10 1.097
C8: F1 1.388, H2 1.089, C6 1.508, H9 1.088
C11: H4 1.093, N5 1.266, H7 1.084

Double bond: N5=C11

SMILES: C=NCCF

Atoms in the order of the SMILES: C11, N5, C6, C8, F1